# Bonds broken and formed, calculated (gas phase, 298.15 K, bond dissociation enthalpies in kcal/mol, from a machine-learned potential, ±0.5 kcal/mol)

CC(N)(C#N)CC#N + water, O -> hydroxylamine, NO + CC(C#N)CC#N
Broken: N-C in CC(N)(C#N)CC#N 78.4, O-H in water, O 118.6
Formed: N-O in hydroxylamine, NO 63.6, C-H in CC(C#N)CC#N 91.5
ΔH = 197.0 - 155.1 = 41.9 kcal/mol